**Calculated enthalpies of isomers of C6H9NO3 (gas phase, 298.15 K, ±0.5 kcal/mol)**

{"isomer": "CO/C=C(\\C1CC1)[N+](=O)[O-]", "delta_h_relative_to_the_lowest_isomer_listed_kcal_per_mol": 112.3}
{"isomer": "CO/C(=C/[N+](=O)[O-])C1CC1", "delta_h_relative_to_the_lowest_isomer_listed_kcal_per_mol": 109.7}
{"isomer": "O=[N+]([O-])/C(=C\\CO)C1CC1", "delta_h_relative_to_the_lowest_isomer_listed_kcal_per_mol": 106.2}
{"isomer": "O=[N+]([O-])/C=C/[C@@H]1C[C@@H]1CO", "delta_h_relative_to_the_lowest_isomer_listed_kcal_per_mol": 104.4}
{"isomer": "CC(=O)[C@@H]1CC[C@H]1[N+](=O)[O-]", "delta_h_relative_to_the_lowest_isomer_listed_kcal_per_mol": 82.1}
{"isomer": "CC(=O)N[C@@H]1C=CCOO1", "delta_h_relative_to_the_lowest_isomer_listed_kcal_per_mol": 71.2}
{"isomer": "O=C[C@@H]1CCC[C@H]1[N+](=O)[O-]", "delta_h_relative_to_the_lowest_isomer_listed_kcal_per_mol": 70.9}
{"isomer": "O=C[C@@H]1CC[C@@H]([N+](=O)[O-])C1", "delta_h_relative_to_the_lowest_isomer_listed_kcal_per_mol": 69.9}
{"isomer": "COC(=O)[C@@H]1CN1C(C)=O", "delta_h_relative_to_the_lowest_isomer_listed_kcal_per_mol": 26.1}
{"isomer": "CC(=O)O[C@@H]1C[C@H]1C(N)=O", "delta_h_relative_to_the_lowest_isomer_listed_kcal_per_mol": 5.3}
{"isomer": "COC(=O)[C@@H]1C[C@H]1C(N)=O", "delta_h_relative_to_the_lowest_isomer_listed_kcal_per_mol": 3.9}
{"isomer": "CC(=O)N[C@@H]1C[C@@H]1C(=O)O", "delta_h_relative_to_the_lowest_isomer_listed_kcal_per_mol": 0.0}